**Bonds broken and formed (calculated, gas phase, 298.15 K, bond dissociation enthalpies in kcal/mol, ±0.5 kcal/mol)**

FC(F)C1CCOC1 + CCl → C + FC(F)C1COC(Cl)C1; broken H-C in FC(F)C1CCOC1 94.1, C-Cl in CCl 83.6; formed H-C in C 104.7, C-Cl in FC(F)C1COC(Cl)C1 83.5; ΔH 177.7 - 188.2 = -10.5 kcal/mol